Calculated positions (Å), relaxed molecules. Atoms in the order of the SMILES, hydrogens last

C1: at (-0.311, 1.647, 1.705)
C2: at (-0.824, 0.346, 1.096)
C3: at (-1.495, 0.636, -0.242)
C4: at (-1.838, -0.293, 2.045)
C5: at (0.334, -0.647, 0.933)
S6: at (1.678, -0.148, -0.179)
C7: at (1.213, -0.977, -1.712)
Si8: at (2.484, -0.610, -3.043)
H9: at (0.422, 2.119, 1.053)
H10: at (0.159, 1.465, 2.674)
H11: at (-1.135, 2.347, 1.856)
H12: at (-2.334, 1.319, -0.102)
H13: at (-1.879, -0.279, -0.697)
H14: at (-0.792, 1.102, -0.934)
H15: at (-2.229, -1.224, 1.632)
H16: at (-1.382, -0.514, 3.011)
H17: at (-2.678, 0.381, 2.215)
H18: at (-0.035, -1.612, 0.580)
H19: at (0.799, -0.812, 1.907)
H20: at (1.165, -2.055, -1.547)
H21: at (0.233, -0.636, -2.053)
H22: at (3.821, -1.048, -2.601)
H23: at (2.110, -1.343, -4.269)
H24: at (2.513, 0.835, -3.330)

Bonds of each atom but hydrogen, with their lengths:
C1: C2 1.525, H9 1.089, H10 1.092, H11 1.092
C2: C1 1.525, C3 1.525, C4 1.529, C5 1.534
C3: C2 1.525, H12 1.091, H13 1.092, H14 1.091
C4: C2 1.529, H15 1.091, H16 1.091, H17 1.090
C5: C2 1.534, S6 1.814, H18 1.092, H19 1.092
S6: C5 1.814, C7 1.804
C7: S6 1.804, Si8 1.877, H20 1.092, H21 1.092
Si8: C7 1.877, H22 1.475, H23 1.477, H24 1.474

SMILES: CC(C)(C)CSC[SiH3]

O1: at (-1.584, 0.143, -0.874)
C2: at (-0.263, 0.477, -0.504)
C3: at (-0.064, 0.366, 1.009)
C4: at (-0.810, 1.444, 1.741)
C5: at (-1.696, 1.151, 2.863)
O6: at (-2.243, 1.434, 1.569)
C7: at (0.636, -0.454, -1.239)
C8: at (0.413, -1.580, -1.955)
C9: at (1.703, -2.030, -2.395)
C10: at (2.599, -1.141, -1.909)
O11: at (1.967, -0.166, -1.196)
H12: at (-2.170, 0.514, -0.205)
H13: at (-0.025, 1.504, -0.815)
H14: at (1.000, 0.446, 1.240)
H15: at (-0.411, -0.619, 1.323)
H16: at (-0.392, 2.443, 1.675)
H17: at (-1.895, 1.911, 3.606)
H18: at (-1.806, 0.124, 3.186)
H19: at (-0.549, -2.019, -2.146)
H20: at (1.925, -2.895, -2.994)
H21: at (3.667, -1.055, -1.975)

Bonds of each atom but hydrogen, with their lengths:
O1: C2 1.412, H12 0.964
C2: O1 1.412, C3 1.530, C7 1.488, H13 1.099
C3: C2 1.530, C4 1.501, H14 1.092, H15 1.091
C4: C3 1.501, C5 1.459, O6 1.443, H16 1.085
C5: C4 1.459, O6 1.433, H17 1.081, H18 1.082
O6: C4 1.443, C5 1.433
C7: C2 1.488, C8 1.353, O11 1.362
C8: C7 1.353, C9 1.435, H19 1.075
C9: C8 1.435, C10 1.353, H20 1.075
C10: C9 1.353, O11 1.363, H21 1.073
O11: C7 1.362, C10 1.363

Aromatic bonds: C7:C8, C7:O11, C8:C9, C9:C10, C10:O11

C2 [C@@H]: H13, C3, C7 clockwise seen from O1

SMILES: O[C@@H](C[C@@H]1CO1)c1ccco1

C1: at (1.764, 0.470, 0.332)
C2: at (1.164, -0.265, -0.862)
C3: at (2.050, -0.067, -2.089)
C4: at (1.045, -1.754, -0.549)
C5: at (-0.214, 0.314, -1.201)
N6: at (-1.179, 0.195, -0.123)
C7: at (-1.513, 1.237, 0.657)
O8: at (-1.110, 2.377, 0.524)
C9: at (-2.526, 0.956, 1.771)
N10: at (-2.335, -0.367, 2.430)
O11: at (-1.927, -0.375, 3.576)
O12: at (-2.592, -1.367, 1.767)
H13: at (1.158, 0.333, 1.228)
H14: at (1.837, 1.540, 0.137)
H15: at (2.763, 0.087, 0.545)
H16: at (1.637, -0.579, -2.960)
H17: at (2.150, 0.992, -2.331)
H18: at (3.048, -0.467, -1.907)
H19: at (2.029, -2.179, -0.350)
H20: at (0.429, -1.930, 0.334)
H21: at (0.609, -2.299, -1.388)
H22: at (-0.126, 1.375, -1.430)
H23: at (-0.617, -0.196, -2.078)
H24: at (-1.598, -0.697, 0.079)
H25: at (-3.532, 0.949, 1.358)
H26: at (-2.413, 1.716, 2.531)

Bonds of each atom but hydrogen, with their lengths:
C1: C2 1.525, H13 1.090, H14 1.090, H15 1.091
C2: C1 1.525, C3 1.526, C4 1.526, C5 1.533
C3: C2 1.526, H16 1.091, H17 1.091, H18 1.090
C4: C2 1.526, H19 1.090, H20 1.091, H21 1.091
C5: C2 1.533, N6 1.452, H22 1.089, H23 1.092
N6: C5 1.452, C7 1.344, H24 1.006
C7: N6 1.344, O8 1.216, C9 1.532
O8: C7 1.216
C9: C7 1.532, N10 1.490, H25 1.087, H26 1.081
N10: C9 1.490, O11 1.216, O12 1.227
O11: N10 1.216
O12: N10 1.227

Double bonds: C7=O8, N10=O11

SMILES: CC(C)(C)CNC(=O)C[N+](=O)[O-]